Computed tautomers (gas phase, 298.15 K, ±0.4 kcal/mol):

tautomer A,tautomer B,ΔH (A to B) (kcal/mol),ΔG (A to B) (kcal/mol),B at equilibrium (%)
CCC1CC=C(O)CC1,CCC1CCC(=O)CC1,-9.4,-9.6,>99
COC1=C(O)CCCC1,COC1CCCCC1=O,-6.9,-6.9,>99
COC1CCCC=C1O,COC1CCCCC1=O,-8.6,-8.7,>99
CSC1CC=C(O)CC1,CSC1CCC(=O)CC1,-9.0,-8.9,>99
CSC1CCCC=C1O,CSC1CCCCC1=O,-8.5,-8.9,>99
CSC1=C(O)CCCC1,CSC1CCCCC1=O,-4.8,-4.9,>99
N#CC1CC=C(O)CC1,N#CC1CCC(=O)CC1,-8.9,-8.9,>99
NC1=CC(F)CCC1O,NC1CC(F)CCC1=O,-7.8,-8.3,>99
NC1=C(O)CCC(F)C1,NC1CC(F)CCC1=O,-5.6,-5.9,>99
NC1CC(F)CC=C1O,NC1CC(F)CCC1=O,-8.7,-9.4,>99
N=C1CC(F)CCC1O,NC1CC(F)CCC1=O,-4.3,-5.1,>99